A distorted molecule, calculated positions (bohr) and forces (hartree/bohr, ±0.00018). Atoms in the order of the SMILES, hydrogens last

O=C(COC(F)(F)F)CB(O)O

Energy above the relaxed shape: 0.0306 hartree

18
positions, forces
O -3.424 1.312 1.627 -0.0036 0.0081 0.0174
C -1.407 0.667 0.734 -0.0248 0.0236 -0.0056
C 0.840 2.344 1.329 0.0022 -0.0068 0.0010
O 2.994 1.527 -0.077 -0.0004 -0.0004 -0.0005
C 5.101 2.874 0.326 0.0015 0.0002 0.0006
F 4.825 5.302 -0.306 -0.0002 0.0000 0.0000
F 6.929 1.897 -1.055 -0.0004 0.0001 0.0000
F 5.816 2.831 2.750 -0.0003 0.0000 -0.0005
C -1.362 -1.435 -1.004 0.1097 -0.0553 0.0283
B -3.412 -3.444 -1.173 -0.0338 -0.0014 -0.0092
O -3.026 -5.624 -2.482 0.0042 0.0014 0.0017
O -5.730 -2.913 -0.231 -0.0058 -0.0076 0.0056
H 1.215 2.218 3.351 -0.0001 0.0003 -0.0001
H 0.352 4.284 0.851 -0.0009 -0.0005 -0.0007
H -0.383 -1.016 -2.717 0.0024 0.0084 -0.0173
H 0.587 -2.690 -0.127 -0.0500 0.0286 -0.0212
H -4.546 -6.607 -2.600 0.0008 0.0007 0.0013
H -5.691 -1.318 0.658 -0.0003 0.0005 -0.0009